Computed tautomers (isolated molecules, 298.15 K, ±1.2 to 3 kJ/mol)

{"tautomer_a": "N=c1cc[nH]o1", "tautomer_b": "Nc1ccno1", "delta_h_a_to_b_kj_per_mol": -72, "delta_g_a_to_b_kj_per_mol": -73, "b_at_equilibrium": ">99"}
{"tautomer_a": "N=C1CC=NO1", "tautomer_b": "Nc1ccno1", "delta_h_a_to_b_kj_per_mol": -40, "delta_g_a_to_b_kj_per_mol": -40, "b_at_equilibrium": ">99"}
{"tautomer_a": "N=c1cco[nH]1", "tautomer_b": "Nc1ccon1", "delta_h_a_to_b_kj_per_mol": -83, "delta_g_a_to_b_kj_per_mol": -83, "b_at_equilibrium": ">99"}
{"tautomer_a": "OC(O)=Cc1cc(-c2ccco2)no1", "tautomer_b": "O=C(O)Cc1cc(-c2ccco2)no1", "delta_h_a_to_b_kj_per_mol": -59, "delta_g_a_to_b_kj_per_mol": -62, "b_at_equilibrium": ">99"}
{"tautomer_a": "O=C(O)C=C1C=C(c2ccco2)NO1", "tautomer_b": "O=C(O)Cc1cc(-c2ccco2)no1", "delta_h_a_to_b_kj_per_mol": -75, "delta_g_a_to_b_kj_per_mol": -77, "b_at_equilibrium": ">99"}